Bond strengths of CC=CC(=O)CC(N)=O (computed, gas phase, 298.15 K, ±0.5 kcal/mol)

bond	radicals formed	bond dissociation enthalpy (kcal/mol)
C-C	methyl radical, [CH3] + [CH]=CC(=O)CC(N)=O	102.7
C-C	[CH]=CC + NC(=O)C[C]=O	98.8
C-C	CC=C[C]=O + [CH2]C(N)=O	80.9
C-C	[CH2]C(=O)C=CC + N[C]=O	82.4
C-N	CC=CC(=O)C[C]=O + amino radical, [NH2]	101.4
C-H	[CH2]C=CC(=O)CC(N)=O + hydrogen atom, [H]	85.5
C-H	C[C]=CC(=O)CC(N)=O + hydrogen atom, [H]	107.4
C-H	CC=[C]C(=O)CC(N)=O + hydrogen atom, [H]	109.7
C-H	CC=CC(=O)[CH]C(N)=O + hydrogen atom, [H]	90.7
N-H	CC=CC(=O)CC([NH])=O + hydrogen atom, [H]	114.1